A relaxed molecule: computed positions (Å); atoms in no particular order

19
C7H10O2
H 1.193 -0.577 1.846
C 0.848 0.474 -0.466
H 2.208 1.736 0.626
O -1.460 0.095 0.197
C -0.369 -1.819 -0.136
H 0.415 -2.513 -0.382
H -3.306 -0.642 0.775
C 0.433 1.583 -1.428
O 1.883 0.081 1.720
C -2.317 -0.927 0.469
C -1.708 -2.121 0.283
H -2.149 -3.091 0.425
H -0.377 2.175 -1.004
H 1.275 2.246 -1.626
H 0.584 1.651 1.317
C -0.273 -0.465 -0.178
H 1.651 -0.120 -0.905
H 0.091 1.169 -2.374
C 1.378 1.066 0.841

SMILES: C[C@@H](CO)c1ccco1